# Calculated electron affinities of radicals (gas phase, 298.15 K, ±0.03 eV)

radical: anion; electron affinity (eV)
CNc1cc2ccc(CCN3CCCCC3C[NH])cc2[nH]1: CNc1cc2ccc(CCN3CCCCC3C[NH-])cc2[nH]1; 0.822
C[N]c1cc2ccc(CCN3CCCCC3CN)cc2[nH]1: C[N-]c1cc2ccc(CCN3CCCCC3CN)cc2[nH]1; 1.767
CS[CH]C(=O)NCS: CS[CH-]C(=O)NCS; 2.029
CNC1=Cc2ccc(CCN3CCCCC3CN)cc2[N]1: CNc1cc2ccc(CCN3CCCCC3CN)cc2[n-]1; 2.100
CSCC(=O)NC[S]: CSCC(=O)NC[S-]; 2.593
CSCC(=O)[N]CS: CSCC(=O)[N-]CS; 3.180